Deprotonation enthalpies, calculated (isolated molecules, 298.15 K, ±0.5 kcal/mol)

**O=CC1CCN=N1**

ion formed: atom; deprotonation enthalpy (kcal/mol)
- O=C[C-]1CCN=N1: C; 339.0

**OCC(CO)c1ccncc1**

- [O-]CC(CO)c1ccncc1: O; 350.3